**Bond dissociation enthalpies, computed (gas phase, 298.15 K, some bonds left out, ±2 kJ/mol)**

C=CSC(C#N)C=C:

bond: radicals formed | bond dissociation enthalpy (kJ/mol)
C-H: [CH]=CC(C#N)SC=C + [H] | 470.3
C-H: [CH]=CSC(C#N)C=C + [H] | 465.2
C-H: C=[C]C(C#N)SC=C + [H] | 460.5
C-H: C=[C]SC(C#N)C=C + [H] | 440.2
C-C: C=C[CH]SC=C + [C]#N | 414.4
C-S: [CH]=C + C=CC([S])C#N | 366.1
C-C: C=CS[CH]C#N + [CH]=C | 355.6
C-H: C=CS[C](C#N)C=C + [H] | 318.9
C-S: C=C[S] + C=C[CH]C#N | 194.9

C=CSC(C=C)C(=O)O:

C-H: [CH]=CC(SC=C)C(=O)O + [H] | 466.3
C-H: [CH]=CSC(C=C)C(=O)O + [H] | 464.8
C-H: C=[C]C(SC=C)C(=O)O + [H] | 457.4
C-O: C=CSC([C]=O)C=C + [OH] | 454.8
C-H: C=[C]SC(C=C)C(=O)O + [H] | 436.2
C-S: [CH]=C + C=CC([S])C(=O)O | 361.8
C-C: C=CS[CH]C(=O)O + [CH]=C | 356.0
C-H: C=CS[C](C=C)C(=O)O + [H] | 326.5
C-C: C=C[CH]SC=C + O=[C]O | 299.3
C-S: C=C[S] + C=C[CH]C(=O)O | 196.9

C=CSC(C=C)C(C)C:

C-H: [CH]=CC(SC=C)C(C)C + [H] | 465.9
C-H: [CH]=CSC(C=C)C(C)C + [H] | 464.2
C-H: C=[C]C(SC=C)C(C)C + [H] | 451.3
C-H: C=[C]SC(C=C)C(C)C + [H] | 432.5
C-H: [CH2]C(C)C(C=C)SC=C + [H] | 426.1
C-H: C=CSC(C=C)[C](C)C + [H] | 402.4
C-C: C=CS[CH]C(C)C + [CH]=C | 394.3
C-C: C=CSC([CH]C)C=C + [CH3] | 365.4
C-S: [CH]=C + C=CC([S])C(C)C | 357.6
C-H: C=CS[C](C=C)C(C)C + [H] | 341.8
C-C: C=C[CH]SC=C + C[CH]C | 292.3
C-S: C=C[S] + C=C[CH]C(C)C | 226.0

C=CSC(C=C)C(F)F:

C-F: C=CSC([CH]F)C=C + [F] | 499.5
C-H: [CH]=CC(SC=C)C(F)F + [H] | 469.3
C-H: [CH]=CSC(C=C)C(F)F + [H] | 467.1
C-H: C=[C]C(SC=C)C(F)F + [H] | 454.2
C-H: C=[C]SC(C=C)C(F)F + [H] | 436.5
C-H: C=CSC(C=C)[C](F)F + [H] | 423.9
C-C: C=CS[CH]C(F)F + [CH]=C | 392.3
C-S: [CH]=C + C=CC([S])C(F)F | 357.3
C-H: C=CS[C](C=C)C(F)F + [H] | 349.4
C-C: C=C[CH]SC=C + F[CH]F | 311.4
C-S: C=C[S] + C=C[CH]C(F)F | 221.1

C=CSC(C=C)C1CCC1:

C-H: [CH]=CC(SC=C)C1CCC1 + [H] | 465.6
C-H: [CH]=CSC(C=C)C1CCC1 + [H] | 464.2
C-H: C=[C]C(SC=C)C1CCC1 + [H] | 456.3
C-H: C=[C]SC(C=C)C1CCC1 + [H] | 434.6
C-H: C=CSC(C=C)C1[CH]CC1 + [H] | 421.0
C-H: C=CSC(C=C)C1C[CH]C1 + [H] | 418.5
C-H: C=CSC(C=C)[C]1CCC1 + [H] | 411.5
C-C: C=CS[CH]C1CCC1 + [CH]=C | 395.0
C-S: [CH]=C + C=CC([S])C1CCC1 | 361.4
C-H: C=CS[C](C=C)C1CCC1 + [H] | 349.3
C-C: C=C[CH]SC=C + [CH]1CCC1 | 308.5
C-S: C=C[S] + C=C[CH]C1CCC1 | 229.3

C=CSC(C=C)C=C:

C-H: [CH]=CC(C=C)SC=C + [H] | 466.4
C-H: [CH]=CSC(C=C)C=C + [H] | 463.1
C-H: C=[C]C(C=C)SC=C + [H] | 445.6
C-H: C=[C]SC(C=C)C=C + [H] | 431.0
C-S: [CH]=C + C=CC([S])C=C | 356.9
C-C: C=C[CH]SC=C + [CH]=C | 341.4
C-H: C=CS[C](C=C)C=C + [H] | 314.4
C-S: C=C[S] + C=C[CH]C=C | 180.0

C=CSC(C=C)C=O:

C-H: [CH]=CC(C=O)SC=C + [H] | 468.4
C-H: [CH]=CSC(C=C)C=O + [H] | 465.3
C-H: C=[C]C(C=O)SC=C + [H] | 451.3
C-H: C=[C]SC(C=C)C=O + [H] | 434.9
C-H: C=CSC([C]=O)C=C + [H] | 378.1
C-S: [CH]=C + C=CC([S])C=O | 360.5
C-C: C=CS[CH]C=O + [CH]=C | 346.9
C-H: C=CS[C](C=C)C=O + [H] | 317.9
C-C: C=C[CH]SC=C + [CH]=O | 267.8
C-S: C=C[S] + C=C[CH]C=O | 197.8

C=CSC(C=C)CC:

C-H: [CH]=CC(CC)SC=C + [H] | 466.2
C-H: [CH]=CSC(C=C)CC + [H] | 464.4
C-H: C=[C]C(CC)SC=C + [H] | 457.4
C-H: C=[C]SC(C=C)CC + [H] | 434.5
C-H: [CH2]CC(C=C)SC=C + [H] | 424.6
C-H: C=CSC([CH]C)C=C + [H] | 411.8
C-C: C=CS[CH]CC + [CH]=C | 397.1
C-C: [CH2]C(C=C)SC=C + [CH3] | 375.7
C-S: [CH]=C + C=CC([S])CC | 361.6
C-H: C=CS[C](C=C)CC + [H] | 340.7
C-C: C=C[CH]SC=C + [CH2]C | 299.2
C-S: C=C[S] + C=C[CH]CC | 228.5